Dissociation curves (computed, isolated molecules, molecules kept rigid in the shapes that they have in contact, zero with the same shapes far apart, machine-learned potential, ±0.004 eV):

N#C/C=N/N and CO, N···O

| distance (Å) | energy (eV) |
| --- | --- |
| 2.45 | -0.095 |
| 2.65 | -0.280 |
| 2.85 | -0.320 |
| 3.05 | -0.299 |
| 3.25 | -0.258 |
| 3.55 | -0.194 |
| 3.85 | -0.144 |
| 4.35 | -0.089 |
| 4.85 | -0.058 |
| 5.85 | -0.029 |
| 6.85 | -0.016 |
| 8.85 | -0.007 |

C=C(Cl)C1CC1 and N#Cc1ccccc1, Cl···C

| distance (Å) | energy (eV) |
| --- | --- |
| 3.39 | -0.100 |
| 3.59 | -0.182 |
| 3.79 | -0.200 |
| 3.99 | -0.189 |
| 4.19 | -0.166 |
| 4.49 | -0.130 |
| 4.79 | -0.099 |
| 5.29 | -0.062 |
| 5.79 | -0.040 |
| 6.79 | -0.019 |
| 7.79 | -0.011 |
| 9.79 | -0.004 |

COC(=N)CO and c1ccncc1, H···N

| distance (Å) | energy (eV) |
| --- | --- |
| 1.47 | -0.184 |
| 1.67 | -0.432 |
| 1.87 | -0.486 |
| 2.07 | -0.457 |
| 2.27 | -0.397 |
| 2.57 | -0.302 |
| 2.87 | -0.223 |
| 3.37 | -0.134 |
| 3.87 | -0.082 |
| 4.87 | -0.034 |
| 5.87 | -0.016 |
| 7.87 | -0.006 |